Calculated bonds broken and formed (isolated molecules, 298.15 K, bond dissociation enthalpies in kcal/mol, ±0.6 kcal/mol)

COC1CCCC1c1ccccc1 + C → COC + c1ccc(C2CCCC2)cc1; broken O-C in COC1CCCC1c1ccccc1 84.4, C-H in C 104.7; formed O-C in COC 83.5, C-H in c1ccc(C2CCCC2)cc1 96.1; ΔH 189.1 - 179.6 = 9.5 kcal/mol